Conformers (calculated, isolated molecules, atoms numbered as in the SMILES, hydrogens last, from a machine-learned potential, ±0.1 kcal/mol):

CS(=O)(=O)[C@H]1C[C@H]2CS[C@H](CO)C[C@@H]2C1

conformer: shape | energy above the lowest (kcal/mol)
- 1: C1-S2-C5-C6 62°; S9-C10-C11-O12 -67°; C10-C11-O12-H28 56°; C6 on C7 equatorial; C11 on C10 equatorial; C15 on C14 equatorial | 0.00
- 2: C1-S2-C5-C6 173°; S9-C10-C11-O12 -67°; C10-C11-O12-H28 55°; C6 on C7 equatorial; C11 on C10 equatorial; C15 on C14 equatorial | 0.03
- 3: C1-S2-C5-C6 62°; S9-C10-C11-O12 176°; C10-C11-O12-H28 -73°; C6 on C7 equatorial; C11 on C10 equatorial; C15 on C14 equatorial | 0.92
- 4: C1-S2-C5-C6 174°; S9-C10-C11-O12 175°; C10-C11-O12-H28 -73°; C6 on C7 equatorial; C11 on C10 equatorial; C15 on C14 equatorial | 0.95
- 5: C1-S2-C5-C6 62°; S9-C10-C11-O12 174°; C10-C11-O12-H28 -179°; C6 on C7 equatorial; C11 on C10 equatorial; C15 on C14 equatorial | 1.07

CS(=O)(=O)[C@H]1C[C@H]2CS[C@@H](CO)C[C@@H]2C1

- 1: C1-S2-C5-C6 62°; S9-C10-C11-O12 -58°; C10-C11-O12-H28 52°; C6 on C7 equatorial; C11 on C10 axial; C15 on C14 equatorial | 0.00
- 2: C1-S2-C5-C6 -66°; S9-C10-C11-O12 54°; C10-C11-O12-H28 -70°; C6 on C7 equatorial; C11 on C10 axial; C15 on C14 equatorial | 2.93
- 3: C1-S2-C5-C6 -66°; S9-C10-C11-O12 179°; C10-C11-O12-H28 169°; C6 on C7 equatorial; C11 on C10 axial; C15 on C14 equatorial | 2.98
- 4: C1-S2-C5-C6 -66°; S9-C10-C11-O12 -174°; C10-C11-O12-H28 -76°; C6 on C7 equatorial; C11 on C10 axial; C15 on C14 equatorial | 4.02
- 5: C1-S2-C5-C6 62°; S9-C10-C11-O12 -69°; C10-C11-O12-H28 53° | 6.06

CS(=O)(=O)[C@H]1C[C@@H]2CS[C@H](CO)C[C@H]2C1

- 1: C1-S2-C5-C6 -179°; S9-C10-C11-O12 58°; C10-C11-O12-H28 -51°; C6 on C7 equatorial; C11 on C10 axial; C15 on C14 equatorial | 0.00
- 2: C1-S2-C5-C6 -179°; S9-C10-C11-O12 180°; C10-C11-O12-H28 -73°; C6 on C7 equatorial; C11 on C10 axial; C15 on C14 equatorial | 1.49
- 3: C1-S2-C5-C6 69°; S9-C10-C11-O12 179°; C10-C11-O12-H28 -70°; C6 on C7 equatorial; C11 on C10 axial; C15 on C14 equatorial | 1.79
- 4: C1-S2-C5-C6 68°; S9-C10-C11-O12 174°; C10-C11-O12-H28 76°; C6 on C7 equatorial; C11 on C10 axial; C15 on C14 equatorial | 2.49
- 5: C1-S2-C5-C6 -179°; S9-C10-C11-O12 -67°; C10-C11-O12-H28 168°; C6 on C7 equatorial; C11 on C10 axial; C15 on C14 equatorial | 2.63